**Computed geometry (isolated molecules, Å, at the energy minimum)**

CCO[C@@]1(CC(=O)n2nccc2C)CO[C@H](O)O[C@@H]1C(C)=O, C14H20N2O6

Rotational constants (GHz): 0.431, 0.258, 0.224

42
C14H20N2O6
H -1.06 0.22 2.34
H 1.06 -3.26 -0.43
H -3.24 -2.82 1.36
C -2.55 4.10 0.63
C -0.78 0.59 -1.09
N 1.18 -0.76 -1.76
H -0.64 3.56 -0.21
H 3.84 0.79 -2.42
C -0.63 0.97 0.40
C 0.77 1.48 0.77
C 1.60 -3.23 -1.38
C 3.10 0.05 -2.17
H 1.23 -0.14 2.78
H -2.04 2.85 -1.04
C 2.03 -1.84 -1.70
C -2.23 -2.43 1.47
H 2.65 -1.59 0.88
H -2.14 4.39 1.59
O 2.33 -1.50 1.78
H 0.94 -3.63 -2.14
C 3.28 -1.34 -1.96
H -2.67 5.00 0.02
O -1.56 1.97 0.77
O 1.74 0.45 0.88
H 1.15 2.17 0.02
C 1.36 -0.54 1.76
C -2.22 -0.99 1.05
O -0.82 -1.78 -1.42
O -3.17 -0.45 0.54
C -0.19 -0.75 -1.44
H -1.88 -2.53 2.50
H 4.20 -1.90 -2.00
H -0.33 1.36 -1.71
H -3.53 3.65 0.79
O 0.15 -1.13 1.34
H -1.85 0.51 -1.30
N 1.84 0.40 -2.05
H -1.54 -2.99 0.84
C -1.64 3.12 -0.06
C -0.93 -0.21 1.34
H 0.67 2.00 1.73
H 2.49 -3.86 -1.31

CCO[C@@]1(CC(=O)n2nccc2C)CO[C@H](O)O[C@H]1C(C)=O, C14H20N2O6

Rotational constants (GHz): 0.508, 0.192, 0.185

42
C14H20N2O6
C -1.50 1.23 -0.99
H -0.92 -0.88 3.51
N 1.37 -0.06 1.99
C 0.84 1.31 -0.01
H -0.16 0.41 4.41
H 0.73 -2.66 0.80
C -0.02 -0.61 4.05
O 0.42 2.24 -2.75
C -0.90 2.70 -2.80
H -0.45 4.48 -2.36
C 2.31 -1.48 3.37
O -0.90 4.03 -3.09
C 0.48 0.85 1.38
H 0.67 2.39 -0.05
H 2.51 -2.14 4.20
O -1.51 2.54 -1.54
H 0.85 -1.81 -2.14
N 2.57 -0.36 1.42
H 0.10 -1.28 4.90
H -3.87 -1.30 -1.32
H -1.46 2.18 -3.58
O -0.25 -0.75 -0.75
H -0.13 0.29 -3.17
H -0.29 -3.33 -0.49
H 1.51 0.56 -2.53
H -1.79 1.36 0.05
C -2.50 0.29 -1.67
H 1.46 -3.59 -0.52
C 3.13 -1.21 2.25
C -3.33 -0.56 -0.75
H 1.88 1.11 -0.23
C 1.19 -0.72 3.19
C 0.85 -1.60 -1.07
H -2.69 -1.03 -0.00
H 4.11 -1.61 2.02
O -2.63 0.27 -2.87
O -0.52 1.18 1.96
H 1.79 -1.12 -0.80
C -0.08 0.63 -1.04
C 0.67 -2.87 -0.27
H -4.03 0.09 -0.22
C 0.47 0.86 -2.45